Proton affinities (computed, gas phase, 298.15 K, ±0.02 eV)

C=Cc1cc(CO)no1:

ion formed	atom	proton affinity (eV)
C=Cc1cc(CO)[nH+]o1	N	9.312
C=Cc1cc(C[OH2+])no1	O	8.322

C=Cc1cc(Cc2ccccc2)on1:

ion formed	atom	proton affinity (eV)
C=Cc1cc(Cc2ccccc2)o[nH+]1	N	9.341

C=Cc1cc(OC(F)(F)F)on1:

ion formed	atom	proton affinity (eV)
C=Cc1cc(OC(F)(F)F)o[nH+]1	N	8.865
C=Cc1cc([OH+]C(F)(F)F)on1	O	6.460

C=Cc1cc(S)on1:

ion formed	atom	proton affinity (eV)
C=Cc1cc(S)o[nH+]1	N	9.103
C=Cc1cc([SH2+])on1	S	7.551

CC#Cc1cc(C(C)(C)C)on1:

ion formed	atom	proton affinity (eV)
CC#Cc1cc(C(C)(C)C)o[nH+]1	N	9.412

CC#Cc1cc(CC(=O)O)on1:

ion formed	atom	proton affinity (eV)
CC#Cc1cc(CC(=O)O)o[nH+]1	N	9.279
CC#Cc1cc(CC(O)=[OH+])on1	O	8.480
CC#Cc1cc(CC(=O)[OH2+])on1	O	7.686

CC#Cc1ccno1:

ion formed	atom	proton affinity (eV)
CC#Cc1cc[nH+]o1	N	9.028

CC(=O)Cc1cc(-c2ccc(C#N)cc2)no1:

ion formed	atom	proton affinity (eV)
CC(=O)Cc1cc(-c2ccc(C#N)cc2)[nH+]o1	N	9.081
CC(=O)Cc1cc(-c2ccc(C#[NH+])cc2)no1	N	8.567
CC(=[OH+])Cc1cc(-c2ccc(C#N)cc2)no1	O	8.201